**Acidities of CS(=O)C1CCCO1, calculated (isolated molecules, 298.15 K, machine-learned potential, ±1.9 kJ/mol)**

ion formed,atom,deprotonation enthalpy (kJ/mol)
[CH2-]S(=O)C1CCCO1,C,1560
CS(=O)[C-]1CCCO1,C,1583